Reaction enthalpies from bond strengths (computed, gas phase, 298.15 K, bond dissociation enthalpies in kJ/mol, from a machine-learned potential, ±1.9 kJ/mol)

O=C(O)c1cnco1 + hydrogen, [H][H] → c1cocn1 + formic acid, O=CO: ΔH -12 kJ/mol
  broken: C-C in O=C(O)c1cnco1 473, H-H in hydrogen, [H][H] 435
  formed: C-H in c1cocn1 508, C-H in formic acid, O=CO 412